# Electron affinities of radicals, calculated (gas phase, 298.15 K, from a machine-learned potential, ±2 kJ/mol)

radical: anion | electron affinity (kJ/mol)
- [CH2]C(=O)c1cnc(C#N)cn1: [CH2-]C(=O)c1cnc(C#N)cn1 | 264